# Calculated geometry and vibrations (gas phase, Å, at the energy minimum)

## COC(=O)[C@@H]1O[C@H]1C1CC1, C7H10O3

Harmonic vibrations (cm^-1): 45, 73, 105, 136, 151, 213, 222, 255, 337, 398, 464, 587, 713, 749, 795, 817, 834, 878, 916, 925, 974, 1021, 1049, 1058, 1090, 1111, 1122, 1133, 1169, 1186, 1208, 1217, 1224, 1236, 1280, 1365, 1414, 1466, 1475, 1496, 1497, 1508, 1516, 1811, 3068, 3137, 3150, 3151, 3153, 3172, 3176, 3184, 3239, 3251
Zero-point energy: 102.8 kcal/mol
Entropy at 298.15 K (vibrations below 60 cm^-1 counted as 60): 416.2 J/(mol K)
Rotational constants (GHz): 4.317, 0.622, 0.589

20
C7H10O3
H -2.134 3.008 -2.035
C 1.386 -1.022 0.642
H 2.896 -2.890 1.692
H 1.850 -2.989 3.137
H -3.354 1.208 -0.749
H -0.789 -1.011 0.304
C 2.242 -2.340 2.363
C -1.181 1.613 -0.590
C 0.093 0.850 -0.503
H -1.337 2.306 0.225
H 2.793 -1.510 2.797
H 1.005 1.427 -0.387
H -2.287 -0.045 -1.546
C -2.396 0.966 -1.183
C 0.132 -0.533 -0.004
O 0.240 -0.247 -1.395
O 1.097 -1.856 1.651
H -1.085 1.721 -2.795
C -1.671 2.038 -1.946
O 2.499 -0.696 0.325

## COC(=O)[C@@H]1O[C@H]1C=O, C5H6O4

Harmonic vibrations (cm^-1): 41, 92, 125, 150, 172, 224, 284, 319, 396, 413, 520, 726, 764, 865, 913, 932, 1015, 1042, 1087, 1131, 1163, 1187, 1217, 1233, 1252, 1323, 1400, 1468, 1491, 1497, 1508, 1786, 1817, 2948, 3071, 3156, 3169, 3181, 3189
Zero-point energy: 69.0 kcal/mol
Entropy at 298.15 K (vibrations below 60 cm^-1 counted as 60): 396.3 J/(mol K)
Rotational constants (GHz): 4.174, 0.795, 0.755

15
C5H6O4
C -0.015 0.310 -0.787
H 0.310 -1.608 -3.337
O 0.545 1.323 -1.104
H 0.917 1.227 1.574
C -0.661 0.076 0.546
H 0.046 0.158 -3.398
C -0.168 -0.034 3.032
H -1.252 -0.826 0.645
H -1.196 -0.387 3.228
C 0.490 -0.662 -2.842
H 1.555 -0.481 -2.724
O -0.135 -0.778 -1.555
C 0.009 0.657 1.725
O -1.177 1.226 1.182
O 0.733 -0.201 3.814

## COC(=O)[C@@H]1O[C@@H]1CC#N, C6H7NO3

Harmonic vibrations (cm^-1): 27, 58, 118, 146, 168, 197, 248, 320, 365, 369, 424, 434, 531, 722, 774, 838, 872, 926, 956, 999, 1030, 1061, 1120, 1162, 1187, 1218, 1243, 1252, 1290, 1330, 1419, 1477, 1479, 1497, 1498, 1507, 1806, 2300, 3071, 3078, 3132, 3146, 3157, 3179, 3190
Zero-point energy: 80.5 kcal/mol
Entropy at 298.15 K (vibrations below 60 cm^-1 counted as 60): 415.3 J/(mol K)
Rotational constants (GHz): 1.835, 0.998, 0.761

17
C6H7NO3
C -0.519 1.026 -0.700
O -1.079 2.033 0.135
C 0.819 0.490 -0.295
H 3.025 -1.086 -2.009
N -1.979 -2.561 0.935
O 1.283 0.527 0.814
C -1.706 0.764 0.127
H 3.379 0.065 -0.689
H -2.422 0.340 2.094
C -1.832 -1.439 1.171
C -1.641 -0.011 1.421
H -0.650 1.174 -1.763
H 2.556 -1.463 -0.327
H -0.675 0.150 1.895
O 1.417 -0.064 -1.353
H -2.659 0.732 -0.389
C 2.683 -0.678 -1.066

## COC(=O)[C@@H]1O[C@H]1CC#N, C6H7NO3

Harmonic vibrations (cm^-1): 35, 69, 84, 137, 151, 187, 247, 305, 328, 364, 408, 445, 523, 733, 752, 856, 892, 935, 953, 990, 1036, 1078, 1122, 1164, 1186, 1217, 1229, 1247, 1282, 1330, 1383, 1476, 1477, 1497, 1506, 1508, 1815, 2302, 3071, 3071, 3121, 3156, 3156, 3175, 3190
Zero-point energy: 80.3 kcal/mol
Entropy at 298.15 K (vibrations below 60 cm^-1 counted as 60): 421.2 J/(mol K)
Rotational constants (GHz): 2.428, 0.705, 0.605

17
C6H7NO3
O 0.671 0.790 -1.831
C -0.620 -0.367 -0.278
H -0.676 0.381 1.774
H 1.778 2.532 -1.612
H -0.349 -1.235 -0.863
H -1.443 -1.906 2.660
O -1.940 -0.375 0.267
C 0.622 -2.035 2.373
C -0.727 -1.838 1.841
C -0.159 0.960 -0.797
H -0.955 -2.631 1.131
H 1.835 1.708 -3.196
C -0.852 -0.497 1.163
C 1.202 2.009 -2.370
H 0.394 2.648 -2.712
N 1.695 -2.164 2.783
O -0.475 2.020 -0.331